**Electron affinities of radicals (computed, gas phase, 298.15 K, ±0.6 kcal/mol)**

radical: anion; electron affinity (kcal/mol)
CS(=O)(=O)C1CCC[C](C(N)=O)C1: CS(=O)(=O)C1CCC[C-](C(N)=O)C1; 42.4
CS(=O)(=O)[C]1CCCC(C(=O)O)C1: CS(=O)(=O)[C-]1CCCC(C(=O)O)C1; 46.1
CS(=O)(=O)[C]1CCCC(C(=O)N=[N+]=[N-])C1: CS(=O)(=O)[C-]1CCCC(C(=O)N=[N+]=[N-])C1; 48.0
CS(=O)(=O)C1CCC[C](C(=O)O)C1: CS(=O)(=O)C1CCC[C-](C(=O)O)C1; 48.1
CS(=O)(=O)[C]1CCCC(C(F)(F)F)C1: CS(=O)(=O)[C-]1CCCC(C(F)(F)F)C1; 49.3
CS(=O)(=O)[C]1CCCC(C(N)=O)C1: CS(=O)(=O)[C-]1CCCC(C(N)=O)C1; 54.2
[CH2]S(=O)(=O)C1CCCC(C(=O)O)C1: [CH2-]S(=O)(=O)C1CCCC(C(=O)O)C1; 54.3
[CH2]S(=O)(=O)C1CCCC(C(=O)N=[N+]=[N-])C1: [CH2-]S(=O)(=O)C1CCCC(C(=O)N=[N+]=[N-])C1; 56.5
[CH2]S(=O)(=O)C1CCCC(C(N)=O)C1: [CH2-]S(=O)(=O)C1CCCC(C(N)=O)C1; 57.0
CS(=O)(=O)C1CCC[C](C(=O)N=[N+]=[N-])C1: CS(=O)(=O)C1CCC[C-](C(=O)N=[N+]=[N-])C1; 57.6
[CH2]S(=O)(=O)C1CCCC(C(F)(F)F)C1: [CH2-]S(=O)(=O)C1CCCC(C(F)(F)F)C1; 57.7
CS(=O)(=O)C1CCCC(C([NH])=O)C1: CS(=O)(=O)C1CCCC(C([NH-])=O)C1; 79.0
CS(=O)(=O)C1CCCC(C([O])=O)C1: CS(=O)(=O)C1CCCC(C(=O)[O-])C1; 90.8